Effects of one substituent, computed (gas phase, 298.15 K, machine-learned potential, ±2 kJ/mol):

**Bond dissociation enthalpy**

substituent: molecule | product | bond dissociation enthalpy (kJ/mol)
tert-butyl: CC(C)(C)c1ccc(Cl)s1 | CC(C)(C)c1[c]cc(Cl)s1 + [H] | 480
ethyl: CCc1ccc(Cl)s1 | CCc1[c]cc(Cl)s1 + [H] | 482
methyl: Cc1ccc(Cl)s1 | Cc1[c]cc(Cl)s1 + [H] | 482
H: Clc1cccs1 (2-chlorothiophene) | Clc1c[c]cs1 + [H] | 483
amino: Nc1ccc(Cl)s1 | Nc1[c]cc(Cl)s1 + [H] | 485
formyl: O=Cc1ccc(Cl)s1 | O=Cc1[c]cc(Cl)s1 + [H] | 485
hydroxy: Oc1ccc(Cl)s1 | Oc1[c]cc(Cl)s1 + [H] | 487
bromo: Clc1ccc(Br)s1 | Clc1c[c]c(Br)s1 + [H] | 489

substituent: molecule | product | bond dissociation enthalpy (kJ/mol)
isopropenyl: C=C(C)C#CCc1ccc(C(F)(F)F)cc1 | C=C(C)C#C[CH]c1ccc(C(F)(F)F)cc1 + [H] | 322
silyl: FC(F)(F)c1ccc(CC#C[SiH3])cc1 | FC(F)(F)c1ccc([CH]C#C[SiH3])cc1 + [H] | 328
dimethylphosphino: CP(C)C#CCc1ccc(C(F)(F)F)cc1 | CP(C)C#C[CH]c1ccc(C(F)(F)F)cc1 + [H] | 330
H: C#CCc1ccc(C(F)(F)F)cc1 | C#C[CH]c1ccc(C(F)(F)F)cc1 + [H] | 331
hydroxymethyl: OCC#CCc1ccc(C(F)(F)F)cc1 | OCC#C[CH]c1ccc(C(F)(F)F)cc1 + [H] | 332
fluoro: FC#CCc1ccc(C(F)(F)F)cc1 | FC#C[CH]c1ccc(C(F)(F)F)cc1 + [H] | 334

**Proton affinity**

substituent: molecule | product | proton affinity (kJ/mol)
H: OCCC(F)(F)F | [OH2+]CCC(F)(F)F | 757
hydroxy: OC(O)CC(F)(F)F | OC([OH2+])CC(F)(F)F | 761
methylthio: CSC(O)CC(F)(F)F | CSC([OH2+])CC(F)(F)F | 778
ethyl: CCC(O)CC(F)(F)F | CCC([OH2+])CC(F)(F)F | 780
propargyl: C#CCC(O)CC(F)(F)F | C#CCC([OH2+])CC(F)(F)F | 785
hydroxymethyl: OCC(O)CC(F)(F)F | OCC([OH2+])CC(F)(F)F | 796